## Isomers (calculated, gas phase, 298.15 K)

### C6H2F3N3O2 (±3 kJ/mol)

isomer: enthalpy above the lowest of these (kJ/mol)
N#C/C=C/c1nnc(OC(F)(F)F)o1: 0
FC(F)(F)Oc1noc2cncnc12: 11

### C13H13N3O3 (±1.2 kJ/mol)

COC(=O)[C@H]1NC[C@H]1Oc1ncc2ccccc2n1: 0
COC(=O)[C@H]1NC[C@@H]1Oc1ncc2ccccc2n1: 4

### C13H22BrFN2O2 (±1.2 kJ/mol)

CC(=O)[C@H]1N[C@H]2[C@H]([C@@H](F)O[C@@H]2Br)[C@H](N)C[C@@H]1C(C)C: 0
CC(=O)[C@H]1N[C@H]2[C@H]([C@@H](N)C[C@@H]1C(C)C)[C@H](F)O[C@@H]2Br: 14
CC(=O)[C@H]1N[C@H]2[C@H]([C@@H](F)O[C@H]2Br)[C@H](N)C[C@H]1C(C)C: 22
CC(=O)[C@H]1N[C@H]2[C@H]([C@@H](N)C[C@H]1C(C)C)[C@H](F)O[C@@H]2Br: 25

### C8H11NO3 (±2 kJ/mol)

C=CN1CC[C@H](C(=O)O)CC1=O: 0
CC(=O)C[C@H]1C(=O)N[C@@H]1C(C)=O: 69

### C18H20N4O2 (±1.4 kJ/mol)

CCOc1cccc(N[C@H](C#N)c2cnc3c(c2)C[C@H](N)OC3)c1: 0
CCOc1cccc(N[C@H](C#N)c2cnc3c(c2)C[C@@H](N)OC3)c1: 0

### C7H9NO (±0.8 kJ/mol)

C=C[C@H]1C[C@H](C#N)CO1: 0
C=C[C@H]1C[C@@H](C#N)CO1: 1